Bonds broken and formed, calculated (gas phase, 298.15 K, bond dissociation enthalpies in kJ/mol, machine-learned potential, ±2 kJ/mol):

O=CCCCCc1ccccc1 + CCl (chloromethane) -> CC=O (acetaldehyde) + ClCCCCc1ccccc1
Broken: C-C in O=CCCCCc1ccccc1 350.3, C-Cl in CCl (chloromethane) 349.7
Formed: C-C in CC=O (acetaldehyde) 353.0, C-Cl in ClCCCCc1ccccc1 356.1
ΔH = 700.0 - 709.1 = -9.1 kJ/mol

O=CCCCO + N (ammonia) -> NCCCO + C=O (formaldehyde)
Broken: C-C in O=CCCCO 353.9, N-H in N (ammonia) 448.6
Formed: C-N in NCCCO 370.2, C-H in C=O (formaldehyde) 368.5
ΔH = 802.5 - 738.7 = 63.8 kJ/mol